# Conformers of CCOC[C@H]1[C@H]2O[C@H](OC)S[C@H](Br)[C@@H]12, computed (isolated molecules, atoms numbered as in the SMILES, hydrogens last, machine-learned potential, ±0.4 kJ/mol)

{"conformer": "1", "shape": "C1-C2-O3-C4 -179°; C2-O3-C4-C5 178°; O3-C4-C5-C6 -131°; O7-C8-O9-C10 169°", "delta_e_kj_per_mol": 0.0}
{"conformer": "2", "shape": "C1-C2-O3-C4 -177°; C2-O3-C4-C5 180°; O3-C4-C5-C6 -134°; O7-C8-O9-C10 69°", "delta_e_kj_per_mol": 3.4}
{"conformer": "3", "shape": "C1-C2-O3-C4 -179°; C2-O3-C4-C5 178°; O3-C4-C5-C6 -132°; O7-C8-O9-C10 62°", "delta_e_kj_per_mol": 4.3}
{"conformer": "4", "shape": "C1-C2-O3-C4 -177°; C2-O3-C4-C5 -179°; O3-C4-C5-C6 -136°; O7-C8-O9-C10 171°", "delta_e_kj_per_mol": 6.6}
{"conformer": "5", "shape": "C1-C2-O3-C4 73°; C2-O3-C4-C5 173°; O3-C4-C5-C6 -138°; O7-C8-O9-C10 69°", "delta_e_kj_per_mol": 9.2}